## Computed conformers of C#CC[C@H](C=C)S/C=C/Br (isolated molecules, atoms numbered as in the SMILES, hydrogens last, machine-learned potential, ±0.4 kJ/mol)

{"conformer": "1", "shape": "C2-C3-C4-C5 -64°; C3-C4-C5-C6 129°; C3-C4-S7-C8 -177°; C4-S7-C8-C9 136°", "delta_e_kj_per_mol": 0.00}
{"conformer": "2", "shape": "C2-C3-C4-C5 -65°; C3-C4-C5-C6 -11°; C3-C4-S7-C8 67°; C4-S7-C8-C9 -136°", "delta_e_kj_per_mol": 0.47}
{"conformer": "3", "shape": "C2-C3-C4-C5 60°; C3-C4-C5-C6 127°; C3-C4-S7-C8 -169°; C4-S7-C8-C9 137°", "delta_e_kj_per_mol": 1.10}
{"conformer": "4", "shape": "C2-C3-C4-C5 -175°; C3-C4-C5-C6 124°; C3-C4-S7-C8 -178°; C4-S7-C8-C9 -178°", "delta_e_kj_per_mol": 5.66}